Computed positions (Å) and forces (eV/Å, ±0.009), a distorted molecule. Atoms in the order of the SMILES, hydrogens last

C=CN1C[C@@H]1SC:

Energy above the relaxed shape: 0.594 eV

atom x y z Fx Fy Fz
C1 1.673 1.610 -0.980 -0.070 0.044 0.024
C2 1.014 0.452 -0.926 -0.219 -0.329 0.203
N3 -0.373 0.310 -1.089 -1.158 -0.231 0.242
C4 -1.255 1.270 -0.455 -0.302 -1.582 -0.106
C5 -1.303 -0.219 -0.008 7.069 6.586 2.361
S6 -0.559 -0.416 1.649 -0.772 -0.298 -1.016
C7 -0.044 -2.133 1.453 0.092 -0.036 0.142
H8 1.153 2.552 -1.089 0.009 0.011 0.003
H9 2.750 1.624 -0.935 -0.008 -0.013 -0.018
H10 1.543 -0.488 -0.833 0.018 0.006 -0.015
H11 -2.095 1.611 -1.042 0.080 0.140 -0.146
H12 -0.788 2.009 0.188 -0.098 -0.208 0.231
H13 -1.996 -0.819 -0.268 -4.665 -4.044 -1.934
H14 0.318 -2.468 2.421 0.019 -0.062 0.003
H15 -0.888 -2.753 1.156 0.016 0.011 0.032
H16 0.756 -2.222 0.722 -0.009 0.004 -0.007